Deprotonation enthalpies (calculated, gas phase, 298.15 K, ±2 kJ/mol)

**CCCNC(=O)OCO**

ion formed: atom; deprotonation enthalpy (kJ/mol)
CCC[N-]C(=O)OCO: N; 1480

**CCCNC(=O)OCS**

CCCNC(=O)OC[S-]: S; 1456
CCC[N-]C(=O)OCS: N; 1482

**CCCOC(=O)NC**

CCCOC(=O)[N-]C: N; 1511

**CCCOC(=O)NCC**

CCCOC(=O)[N-]CC: N; 1509

**CCCOC(=O)NCN**

CCCOC(=O)[N-]CN: N; 1495
CCCOC(=O)NC[NH-]: N; 1605

**CCCOC(=O)NCO**

CCCOC(=O)[N-]CO: N; 1483
CCCOC(=O)NC[O-]: O; 1525

**CCCOC(=O)NCS**

CCCOC(=O)NC[S-]: S; 1441
CCCOC(=O)[N-]CS: N; 1473

**CCNC(=O)OC**

CC[N-]C(=O)OC: N; 1511

**CCNC(=O)OCC**

CC[N-]C(=O)OCC: N; 1510

**CCNC(=O)OCC#N**

CC[N-]C(=O)OCC#N: N; 1462
CCNC(=O)O[CH-]C#N: C; 1541

**CCNC(=O)OCCl**

CC[N-]C(=O)OCCl: N; 1471

**CCNC(=O)OCO**

CCNC(=O)OC[O-]: O; 1471
CC[N-]C(=O)OCO: N; 1481